**Conformers (computed, isolated molecules, atoms numbered as in the SMILES, hydrogens last, machine-learned potential, ±0.004 eV)**

C[Si](C)(C)CC[C@@H](Br)c1ccncc1:

conformer,shape,ΔE (eV)
1,C1-Si2-C5-C6 -179°; Si2-C5-C6-C7 178°; C5-C6-C7-Br8 175°; C6-C7-C9-C10 122°,0.000
2,C1-Si2-C5-C6 -62°; Si2-C5-C6-C7 177°; C5-C6-C7-Br8 174°; C6-C7-C9-C10 119°,0.000
3,C1-Si2-C5-C6 65°; Si2-C5-C6-C7 -178°; C5-C6-C7-Br8 66°; C6-C7-C9-C10 129°,0.029
4,C1-Si2-C5-C6 178°; Si2-C5-C6-C7 174°; C5-C6-C7-Br8 -65°; C6-C7-C9-C10 94°,0.049
5,C1-Si2-C5-C6 159°; Si2-C5-C6-C7 59°; C5-C6-C7-Br8 61°; C6-C7-C9-C10 113°,0.053

O=C[C@@H](/C=C/[SiH3])c1ccco1:

conformer,shape,ΔE (eV)
1,O1-C2-C3-C4 -1°; C2-C3-C4-C5 130°; C2-C3-C7-C8 -41°,0.000
2,O1-C2-C3-C4 94°; C2-C3-C4-C5 122°; C2-C3-C7-C8 126°,0.006
3,O1-C2-C3-C4 112°; C2-C3-C4-C5 -115°; C2-C3-C7-C8 -124°,0.007
4,O1-C2-C3-C4 3°; C2-C3-C4-C5 -120°; C2-C3-C7-C8 117°,0.011
5,O1-C2-C3-C4 111°; C2-C3-C4-C5 -24°; C2-C3-C7-C8 106°,0.026

O=C[C@@H](/C=C\[SiH3])c1ccco1:

conformer,shape,ΔE (eV)
1,O1-C2-C3-C4 6°; C2-C3-C4-C5 -180°; C2-C3-C7-C8 -102°,0.000
2,O1-C2-C3-C4 -5°; C2-C3-C4-C5 -147°; C2-C3-C7-C8 -29°,0.019
3,O1-C2-C3-C4 3°; C2-C3-C4-C5 -138°; C2-C3-C7-C8 117°,0.023
4,O1-C2-C3-C4 7°; C2-C3-C4-C5 -127°; C2-C3-C7-C8 117°,0.024
5,O1-C2-C3-C4 106°; C2-C3-C4-C5 -99°; C2-C3-C7-C8 110°,0.033

O=C(Nc1ccc2ccccc2c1)N[C@@]12CCCC[C@H]1CCC2:

conformer,shape,ΔE (eV)
1,O1-C2-N3-C4 -177°; C2-N3-C4-C5 134°; O1-C2-N14-C15 3°; C2-N14-C15-C16 63°; N14 on C15 axial; C23 on C15 equatorial; C21 on C20 equatorial,0.000
2,O1-C2-N3-C4 -169°; C2-N3-C4-C5 125°; O1-C2-N14-C15 7°; C2-N14-C15-C16 63°; N14 on C15 axial; C23 on C15 equatorial; C21 on C20 equatorial,0.001
3,O1-C2-N3-C4 175°; C2-N3-C4-C5 138°; O1-C2-N14-C15 -3°; C2-N14-C15-C16 65°; N14 on C15 axial; C23 on C15 equatorial; C21 on C20 equatorial,0.003
4,O1-C2-N3-C4 176°; C2-N3-C4-C5 59°; O1-C2-N14-C15 2°; C2-N14-C15-C16 65°; N14 on C15 axial; C23 on C15 equatorial; C21 on C20 equatorial,0.021
5,O1-C2-N3-C4 -3°; C2-N3-C4-C5 -171°; O1-C2-N14-C15 -6°; C2-N14-C15-C16 68°; N14 on C15 axial; C23 on C15 equatorial; C21 on C20 equatorial,0.057

CC(=O)NCC(=O)/C=C(/C)O:

conformer,shape,ΔE (eV)
1,C1-C2-N4-C5 180°; C2-N4-C5-C6 178°; N4-C5-C6-O7 0°; C5-C6-C8-C9 180°; C8-C9-O11-H22 0°; hydrogen bond O11-H···O7 1.68 Å,0.000
2,C1-C2-N4-C5 179°; C2-N4-C5-C6 97°; N4-C5-C6-O7 121°; C5-C6-C8-C9 180°; C8-C9-O11-H22 1°; hydrogen bond O11-H···O7 1.67 Å,0.092
3,C1-C2-N4-C5 0°; C2-N4-C5-C6 -180°; N4-C5-C6-O7 0°; C5-C6-C8-C9 -180°; C8-C9-O11-H22 0°; hydrogen bond O11-H···O7 1.68 Å,0.178
4,C1-C2-N4-C5 13°; C2-N4-C5-C6 77°; N4-C5-C6-O7 -177°; C5-C6-C8-C9 179°; C8-C9-O11-H22 0°; hydrogen bond O11-H···O7 1.64 Å,0.187

CC(=O)NCC(=O)/C=C(\C)O:

conformer,shape,ΔE (eV)
1,C1-C2-N4-C5 180°; C2-N4-C5-C6 -178°; N4-C5-C6-O7 0°; C5-C6-C8-C9 -179°; C8-C9-O11-H22 0°,0.000
2,C1-C2-N4-C5 179°; C2-N4-C5-C6 -177°; N4-C5-C6-O7 0°; C5-C6-C8-C9 179°; C8-C9-O11-H22 0°,0.012
3,C1-C2-N4-C5 -180°; C2-N4-C5-C6 -178°; N4-C5-C6-O7 0°; C5-C6-C8-C9 -180°; C8-C9-O11-H22 0°,0.013
4,C1-C2-N4-C5 179°; C2-N4-C5-C6 -177°; N4-C5-C6-O7 0°; C5-C6-C8-C9 -177°; C8-C9-O11-H22 1°,0.021
5,C1-C2-N4-C5 178°; C2-N4-C5-C6 -176°; N4-C5-C6-O7 -1°; C5-C6-C8-C9 -180°; C8-C9-O11-H22 -180°,0.037